## Tautomeric equilibria, calculated (isolated molecules, 298.15 K, ±1.5 to 4 kJ/mol)

tautomer A: tautomer B, ΔH (A to B) (kJ/mol), ΔG (A to B) (kJ/mol), B at equilibrium (%)
- C=CCC(=O)CSC: CC=CC(=O)CSC, -17.9, -18.2, >99
- C=CC=C(O)CSC: CC=CC(=O)CSC, -32.6, -35.7, >99
- CC=CC(O)=CSC: CC=CC(=O)CSC, -20.7, -22.3, >99
- C=CCC(O)=CSC: CC=CC(=O)CSC, -43.8, -44.9, >99
- C=C(O)OC(CC)COC: CCC(COC)OC(C)=O, -103.3, -109.1, >99
- CS(=O)(=O)c1ccc(OCc2n[nH]c([N+](=O)[O-])nc2=N)cc1: CS(=O)(=O)c1ccc(OCc2nnc([N+](=O)[O-])nc2N)cc1, -41.2, -41.1, >99
- CS(=O)(=O)c1ccc(OCc2nnc([N+](=O)[O-])[nH]c2=N)cc1: CS(=O)(=O)c1ccc(OCc2nnc([N+](=O)[O-])nc2N)cc1, -57.9, -58.1, >99
- N#Cc1cccc(C(O)=NCBr)c1: N#Cc1cccc(C(=O)NCBr)c1, -45.6, -46.6, >99
- C=C(O)Oc1nc(S(C)(=O)=O)cs1: CC(=O)Oc1nc(S(C)(=O)=O)cs1, -89.1, -93.2, >99
- C=C(O)N=CCOC: COCC=NC(C)=O, -62.5, -66.9, >99